Calculated proton affinities of CC(=O)C(C)C (isolated molecules, 298.15 K, ±0.4 kcal/mol)

ion formed       atom  proton affinity (kcal/mol)
CC(=[OH+])C(C)C  O     198.6